**Calculated isomers (gas phase, 298.15 K)**

C18H28N2O3S (±1 kcal/mol)

isomer: ΔH relative to the lowest isomer listed (kcal/mol)
CN(c1ccccc1)[C@H]1CCCCC[C@@H]2CCCO[C@]21S(N)(=O)=O: 19.4
C=CN(C[C@H]1CCC[C@H](C#N)[C@H]1OCC)[C@H](O)[C@@H]1SCC[C@@H]1C=O: 28.7
O=C(O[C@H]1CCN[C@](S)(CN[C@@H]2C[C@H]3CC[C@@H]4O[C@@]324)C1)C1CCC1: 61.3
COc1occ2c1C[C@H](O[C@H]1CC[C@@]3(S)C[C@H](N(C)C)N[C@@H]13)CC2: 42.1
CSc1c([C@H](N)CC2CC[C@H]3CCCC[C@@H]3CC2)noc1C(=O)O: 15.6
CCOc1ccc(CN[C@H]2CC[C@@H]3NCC[C@]3(S(C)(=O)=O)C2)cc1: 14.9
CC(C)c1cc(NC(=O)[C@H]2CCCCNCC2)ccc1S(C)(=O)=O: 0.0
N#C[C@H]1C[C@H]2CCCC[C@@H]2[C@H]1C[C@H]1[C@@H](CCO)CO[C@@]1(N)SC=O: 7.2

C8H9N (±0.19 kcal/mol)

C/N=C/c1ccccc1: 0.0
C/N=C\c1ccccc1: 6.0